**Calculated isomers of C14H12BFO2 (gas phase, 298.15 K, from a machine-learned potential, ±0.3 kcal/mol)**

{"isomer": "OB(O)/C=C\\c1cccc(-c2ccc(F)cc2)c1", "delta_h_relative_to_the_lowest_isomer_listed_kcal_per_mol": 1.7}
{"isomer": "OB(O)/C=C/c1cccc(-c2ccc(F)cc2)c1", "delta_h_relative_to_the_lowest_isomer_listed_kcal_per_mol": 0.0}